# Calculated proton affinities (gas phase, 298.15 K, ±0.02 eV)

## Cc1ccc(CN)s1

ion formed: atom, proton affinity (eV)
Cc1ccc(C[NH3+])s1: N, 9.570

## Cc1ccc(N(C)C)s1

Cc1ccc([NH+](C)C)s1: N, 9.631

## N#Cc1ccc(C#N)s1

N#Cc1ccc(C#[NH+])s1: N, 7.982

## N#Cc1ccc(C=O)s1

N#Cc1ccc(C=[OH+])s1: O, 8.327
[NH+]#Cc1ccc(C=O)s1: N, 8.169

## N#Cc1ccc(CN)s1

N#Cc1ccc(C[NH3+])s1: N, 9.099
[NH+]#Cc1ccc(CN)s1: N, 8.591

## N#Cc1ccc(Cl)s1

[NH+]#Cc1ccc(Cl)s1: N, 8.318

## N#Cc1ccc(N)s1

[NH+]#Cc1ccc(N)s1: N, 8.907
N#Cc1ccc([NH3+])s1: N, 8.409

## N#Cc1ccc(O)s1

[NH+]#Cc1ccc(O)s1: N, 8.585
N#Cc1ccc([OH2+])s1: O, 6.933